Geometry, calculated (gas phase, Å, at the energy minimum)

21
C8H9NO3
C -1.422 -1.733 0.182
H 1.328 0.532 -3.496
H -0.863 -2.183 -0.642
H 2.173 2.052 -3.089
O -0.640 0.068 -1.859
N 1.115 0.909 2.503
C 0.377 -0.053 3.059
H 1.646 1.800 0.730
C 0.226 0.454 -1.103
C -0.528 -0.792 0.955
O -2.596 -1.106 -0.286
H -2.311 -0.553 -1.022
H -1.011 -1.673 2.849
C 1.285 1.454 -2.924
H 0.389 2.005 -3.198
H 0.444 -0.140 4.136
C 1.044 1.023 1.177
O 1.278 1.163 -1.520
C -0.441 -0.911 2.336
H -1.741 -2.530 0.851
C 0.248 0.215 0.361
SMILES: COC(=O)c1cnccc1CO